# Calculated bonds broken and formed (gas phase, 298.15 K, bond dissociation enthalpies in kcal/mol, machine-learned potential, ±0.5 kcal/mol)

CC(=O)Oc1nc(Br)c[nH]1 + CCl -> C + O=C(CCl)Oc1nc(Br)c[nH]1; broken H-C in CC(=O)Oc1nc(Br)c[nH]1 98.1, C-Cl in CCl 83.6; formed H-C in C 104.7, C-Cl in O=C(CCl)Oc1nc(Br)c[nH]1 74.8; ΔH 181.7 - 179.5 = 2.2 kcal/mol

CC(=O)Oc1nc(C)c[nH]1 + S -> CC(=O)S + Cc1c[nH]c(O)n1; broken C-O in CC(=O)Oc1nc(C)c[nH]1 63.5, S-H in S 90.9; formed C-S in CC(=O)S 74.1, O-H in Cc1c[nH]c(O)n1 76.6; ΔH 154.4 - 150.7 = 3.7 kcal/mol